Calculated positions (Å), relaxed molecules. Atoms in the order of the SMILES, hydrogens last

## O=C(CC(F)F)c1ccc(C(F)(F)F)cc1

Bonds of each atom but hydrogen, with their lengths:
O1: C2 1.214
C2: O1 1.214, C3 1.516, C7 1.494
C3: C2 1.516, C4 1.506, H17 1.091, H18 1.089
C4: C3 1.506, F5 1.358, F6 1.361, H19 1.086
F5: C4 1.358
F6: C4 1.361
C7: C2 1.494, C8 1.396, C16 1.394
C8: C7 1.396, C9 1.387, H20 1.080
C9: C8 1.387, C10 1.391, H21 1.080
C10: C9 1.391, C11 1.501, C15 1.391
C11: C10 1.501, F12 1.340, F13 1.334, F14 1.338
F12: C11 1.340
F13: C11 1.334
F14: C11 1.338
C15: C10 1.391, C16 1.388, H22 1.078
C16: C7 1.394, C15 1.388, H23 1.080

Angles: O1–C2–C3 121°, O1–C2–C7 121°, C3–C2–C7 118°, C2–C3–C4 112°, C3–C4–F5 109°, C3–C4–F6 109°, F5–C4–F6 107°, C2–C7–C8 122°, C2–C7–C16 118°, C8–C7–C16 120°, C7–C8–C9 120°, C8–C9–C10 120°, C9–C10–C11 118°, C9–C10–C15 121°, C11–C10–C15 121°, C10–C11–F12 111°, C10–C11–F13 112°, C10–C11–F14 111°, F12–C11–F13 107°, F12–C11–F14 107°, F13–C11–F14 107°, C10–C15–C16 119°, C7–C16–C15 120°

atom x y z
O1 0.156 -2.454 1.299
C2 -0.491 -1.513 0.888
C3 -1.996 -1.475 1.064
C4 -2.546 -2.820 1.458
F5 -2.509 -3.655 0.388
F6 -3.853 -2.679 1.809
C7 0.178 -0.354 0.224
C8 -0.529 0.769 -0.209
C9 0.138 1.819 -0.823
C10 1.515 1.745 -1.005
C11 2.212 2.905 -1.655
F12 2.205 3.984 -0.861
F13 3.486 2.634 -1.943
F14 1.610 3.260 -2.796
C15 2.231 0.633 -0.575
C16 1.559 -0.414 0.040
H17 -2.240 -0.749 1.841
H18 -2.494 -1.159 0.148
H19 -2.015 -3.296 2.277
H20 -1.598 0.834 -0.072
H21 -0.406 2.687 -1.164
H22 3.298 0.587 -0.723
H23 2.089 -1.290 0.384

## O=CN(CBr)C[N+](=O)[O-]

Bonds of each atom but hydrogen, with their lengths:
O1: C2 1.204
C2: O1 1.204, N3 1.379, H10 1.098
N3: C2 1.379, C4 1.417, C6 1.412
C4: N3 1.417, Br5 1.968, H11 1.083, H12 1.083
Br5: C4 1.968
C6: N3 1.412, N7 1.521, H13 1.087, H14 1.085
N7: C6 1.521, O8 1.215, O9 1.217
O8: N7 1.215
O9: N7 1.217

Angles: O1–C2–N3 124°, C2–N3–C4 121°, C2–N3–C6 119°, C4–N3–C6 120°, N3–C4–Br5 112°, N3–C6–N7 112°, C6–N7–O8 115°, C6–N7–O9 119°, O8–N7–O9 127°

atom x y z
O1 -2.195 -1.025 0.720
C2 -1.099 -1.342 0.336
N3 -0.155 -0.447 -0.122
C4 1.120 -0.890 -0.552
Br5 1.285 -0.916 -2.513
C6 -0.490 0.923 -0.197
N7 0.102 1.723 0.953
O8 -0.208 2.898 0.973
O9 0.838 1.155 1.738
H10 -0.738 -2.379 0.311
H11 1.294 -1.908 -0.225
H12 1.909 -0.236 -0.203
H13 -0.100 1.390 -1.098
H14 -1.564 1.055 -0.121

## CC(=O)CCC(=O)/C=C(/O)C(C)C

Bonds of each atom but hydrogen, with their lengths:
C1: C2 1.502, H14 1.090, H15 1.091, H16 1.085
C2: C1 1.502, O3 1.211, C4 1.518
O3: C2 1.211
C4: C2 1.518, C5 1.514, H17 1.089, H18 1.093
C5: C4 1.514, C6 1.517, H19 1.091, H20 1.092
C6: C5 1.517, O7 1.222, C8 1.463
O7: C6 1.222
C8: C6 1.463, C9 1.351, H21 1.086
C9: C8 1.351, O10 1.353, C11 1.498
O10: C9 1.353, H22 0.962
C11: C9 1.498, C12 1.526, C13 1.531, H23 1.086
C12: C11 1.526, H24 1.089, H25 1.089, H26 1.090
C13: C11 1.531, H27 1.090, H28 1.091, H29 1.088

Angles: C1–C2–O3 122°, C1–C2–C4 117°, O3–C2–C4 121°, C2–C4–C5 111°, C4–C5–C6 111°, C5–C6–O7 120°, C5–C6–C8 115°, O7–C6–C8 125°, C6–C8–C9 126°, C8–C9–O10 121°, C8–C9–C11 127°, O10–C9–C11 112°, C9–C11–C12 112°, C9–C11–C13 109°, C12–C11–C13 111°

C8=C9 E: C6 and O10 on opposite sides

atom x y z
C1 -0.496 3.744 1.870
C2 0.548 3.150 0.968
O3 1.619 2.763 1.381
C4 0.207 3.073 -0.509
C5 0.853 1.869 -1.161
C6 0.286 0.577 -0.605
O7 -0.610 0.606 0.226
C8 0.899 -0.644 -1.129
C9 0.489 -1.907 -0.882
O10 1.167 -2.968 -1.378
C11 -0.684 -2.325 -0.050
C12 -1.405 -3.524 -0.659
C13 -0.206 -2.626 1.373
H14 -1.342 3.057 1.905
H15 -0.857 4.690 1.464
H16 -0.094 3.891 2.867
H17 -0.875 3.051 -0.633
H18 0.571 3.995 -0.970
H19 1.929 1.873 -0.978
H20 0.712 1.876 -2.244
H21 1.770 -0.502 -1.762
H22 1.943 -2.653 -1.851
H23 -1.357 -1.474 -0.003
H24 -2.291 -3.748 -0.067
H25 -0.768 -4.407 -0.669
H26 -1.722 -3.322 -1.682
H27 -1.052 -2.939 1.985
H28 0.529 -3.432 1.369
H29 0.239 -1.742 1.825